## Calculated conformers (gas phase, atoms numbered as in the SMILES, hydrogens last, from a machine-learned potential, ±0.4 kJ/mol)

### O=C(N/C=N/O)C(F)(F)N(C#CF)S(=O)(=O)c1nnns1

| conformer | shape | relative energy (kJ/mol) |
| --- | --- | --- |
| 1 | O1-C2-N3-C4 -2°; C2-N3-C4-N5 -176°; C4-N5-O6-H24 -180°; O1-C2-C7-F8 -72°; C2-C7-N10-C11 -143° | 0.0 |
| 2 | O1-C2-N3-C4 -3°; C2-N3-C4-N5 -178°; C4-N5-O6-H24 180°; O1-C2-C7-F8 -66°; C2-C7-N10-C11 -144° | 7.6 |

### O=C(N/C=N\O)C(F)(F)N(C#CF)S(=O)(=O)c1nnns1

| conformer | shape | relative energy (kJ/mol) |
| --- | --- | --- |
| 1 | O1-C2-N3-C4 1°; C2-N3-C4-N5 177°; C4-N5-O6-H24 -180°; O1-C2-C7-F8 -171°; C2-C7-N10-C11 145° | 0.0 |
| 2 | O1-C2-N3-C4 3°; C2-N3-C4-N5 179°; C4-N5-O6-H24 -179°; O1-C2-C7-F8 -172°; C2-C7-N10-C11 126° | 4.3 |
| 3 | O1-C2-N3-C4 3°; C2-N3-C4-N5 178°; C4-N5-O6-H24 -180°; O1-C2-C7-F8 -174°; C2-C7-N10-C11 140° | 9.0 |